Calculated positions (Å) and forces (eV/Å, ±0.009), a distorted molecule. Atoms in the order of the SMILES, hydrogens last

CC#CCCCCl

Energy above the relaxed shape: 4.718 eV

atom x y z Fx Fy Fz
C1 0.554 3.011 0.295 4.729 3.455 -0.798
C2 0.121 1.730 0.529 -1.717 -10.154 2.918
C3 -0.099 0.472 0.845 1.513 9.809 -2.098
C4 -0.699 -0.791 1.030 14.881 -0.033 -7.687
C5 -0.806 -1.478 -0.201 -3.609 -4.291 -4.746
C6 0.391 -1.585 -1.085 -0.774 -7.579 -0.369
Cl7 1.545 -2.824 -0.252 0.134 1.116 -0.262
H8 -0.241 3.631 0.127 -2.310 1.736 -0.166
H9 1.074 3.074 -0.749 -0.295 -0.128 1.929
H10 1.223 3.620 1.134 -1.456 -2.032 -2.041
H11 0.049 -1.331 1.514 1.048 -1.259 1.655
H12 -1.402 -0.758 1.485 -15.223 0.608 9.742
H13 -1.415 -2.600 -0.020 2.139 3.000 -0.615
H14 -1.436 -1.006 -0.979 -0.707 0.346 0.845
H15 0.283 -2.225 -2.082 -0.706 1.470 2.154
H16 0.823 -0.758 -1.405 2.351 3.936 -0.459